**Computed conformers (gas phase, atoms numbered as in the SMILES, hydrogens last, from a machine-learned potential, ±0.4 kJ/mol)**

**C[C@@H]1C[C@H](S[C@@](C)(N)c2nnn[nH]2)CN1**

conformer	shape	energy above the lowest (kJ/mol)
1	C3-C4-S5-C6 158°; C4-S5-C6-C7 59°; S5-C6-N8-H26 -79°; S5-C6-C9-N10 63°	0.0
2	C3-C4-S5-C6 164°; C4-S5-C6-C7 -173°; S5-C6-N8-H26 -82°; S5-C6-C9-N10 -147°	0.0
3	C3-C4-S5-C6 153°; C4-S5-C6-C7 172°; S5-C6-N8-H26 -73°; S5-C6-C9-N10 49°	3.0
4	C3-C4-S5-C6 61°; C4-S5-C6-C7 161°; S5-C6-N8-H26 42°; S5-C6-C9-N10 41°	3.1
5	C3-C4-S5-C6 69°; C4-S5-C6-C7 47°; S5-C6-N8-H26 -62°; S5-C6-C9-N10 113°	7.1

**C[C@@H]1C[C@H](S[C@](C)(N)c2nnn[nH]2)CN1**

conformer	shape	energy above the lowest (kJ/mol)
1	C3-C4-S5-C6 -76°; C4-S5-C6-C7 -67°; S5-C6-N8-H26 -73°; S5-C6-C9-N10 98°; hydrogen bond N13-H···N15 1.93 Å	0.0
2	C3-C4-S5-C6 -77°; C4-S5-C6-C7 170°; S5-C6-N8-H26 -57°; S5-C6-C9-N10 -41°; hydrogen bond N8-H···N15 2.13 Å	2.9
3	C3-C4-S5-C6 -76°; C4-S5-C6-C7 165°; S5-C6-N8-H26 171°; S5-C6-C9-N10 150°; hydrogen bond N8-H···N15 2.11 Å	7.3
4	C3-C4-S5-C6 88°; C4-S5-C6-C7 -176°; S5-C6-N8-H26 40°; S5-C6-C9-N10 104°	9.1
5	C3-C4-S5-C6 112°; C4-S5-C6-C7 -60°; S5-C6-N8-H26 -39°; S5-C6-C9-N10 -61°	11.2

**C[C@@H]1C[C@@](SCCl)(N(C)C)CCS1**

conformer	shape	energy above the lowest (kJ/mol)
1	C3-C4-S5-C6 -151°; C4-S5-C6-Cl7 88°; C3-C4-N8-C9 -52°; C1 on C2 equatorial; S5 on C4 equatorial; N8 on C4 axial	0.0
2	C3-C4-S5-C6 -149°; C4-S5-C6-Cl7 -172°; C3-C4-N8-C9 -179°; C1 on C2 equatorial; S5 on C4 equatorial; N8 on C4 axial	9.9
3	C3-C4-S5-C6 33°; C4-S5-C6-Cl7 173°; C3-C4-N8-C9 -61°; C1 on C2 equatorial; S5 on C4 equatorial; N8 on C4 axial	10.1
4	C3-C4-S5-C6 -48°; C4-S5-C6-Cl7 -169°; C3-C4-N8-C9 177°; C1 on C2 equatorial; S5 on C4 equatorial; N8 on C4 axial	12.0